Conformers of O=S(=O)(CNO)c1ccccc1, calculated (gas phase, atoms numbered as in the SMILES, hydrogens last, from a machine-learned potential, ±0.1 kcal/mol):

conformer	shape	ΔE (kcal/mol)
1	O1-S2-C4-N5 32°; S2-C4-N5-O6 68°; C4-N5-O6-H16 127°; O1-S2-C7-C8 -20°	0.00
2	O1-S2-C4-N5 43°; S2-C4-N5-O6 -85°; C4-N5-O6-H16 84°; O1-S2-C7-C8 156°; hydrogen bond O6-H···O1 2.18 Å	0.52
3	O1-S2-C4-N5 -178°; S2-C4-N5-O6 69°; C4-N5-O6-H16 -51°; O1-S2-C7-C8 151°; hydrogen bond O6-H···O3 1.96 Å	0.91
4	O1-S2-C4-N5 -57°; S2-C4-N5-O6 73°; C4-N5-O6-H16 -55°; O1-S2-C7-C8 -24°; hydrogen bond O6-H···O1 2.02 Å	1.40
5	O1-S2-C4-N5 176°; S2-C4-N5-O6 -175°; C4-N5-O6-H16 -124°; O1-S2-C7-C8 25°	1.65